Conformers (computed, gas phase, atoms numbered as in the SMILES, hydrogens last, machine-learned potential, ±0.1 kcal/mol):

c1csc(-c2cc(-c3ccncc3)[nH]n2)c1

{"conformer": "1", "shape": "S3-C4-C5-C6 -178°; C6-C7-C8-C9 -152°", "delta_e_kcal_per_mol": 0.00}
{"conformer": "2", "shape": "S3-C4-C5-C6 -3°; C6-C7-C8-C9 154°", "delta_e_kcal_per_mol": 0.33}

c1csc(-c2cc(C3CCC3)[nH]n2)c1

{"conformer": "1", "shape": "S3-C4-C5-C6 180°; C6-C7-C8-C9 -53°", "delta_e_kcal_per_mol": 0.00}
{"conformer": "2", "shape": "S3-C4-C5-C6 180°; C6-C7-C8-C9 127°", "delta_e_kcal_per_mol": 0.12}
{"conformer": "3", "shape": "S3-C4-C5-C6 0°; C6-C7-C8-C9 -53°", "delta_e_kcal_per_mol": 0.36}
{"conformer": "4", "shape": "S3-C4-C5-C6 178°; C6-C7-C8-C9 -42°", "delta_e_kcal_per_mol": 0.45}
{"conformer": "5", "shape": "S3-C4-C5-C6 2°; C6-C7-C8-C9 42°", "delta_e_kcal_per_mol": 0.85}